**Isomers, calculated (gas phase, 298.15 K)**

C3H7NOS (±0.007 eV):

isomer	enthalpy above the lowest of these (eV)
C[S@](=O)[C@@H]1CN1	0.000
C[S@](=O)[C@H]1CN1	0.048

C8H12F4O (±0.02 eV):

isomer	enthalpy above the lowest of these (eV)
FC[C@@H]1CC[C@@H](OC(F)(F)F)CC1	0.000
CCO[C@H]1CC[C@@H](C(F)(F)F)[C@@H]1F	0.478

C8H12O3 (±0.02 eV):

isomer	enthalpy above the lowest of these (eV)
CCC/C=C/C(=O)CC(=O)O	0.000
C#CCC[C@H](OC)OC(C)=O	1.743